Effects of one substituent, calculated (gas phase, 298.15 K, machine-learned potential, ±1.9 kJ/mol)

Bond dissociation enthalpy

{"substituent": "vinyl", "molecule": "C=CCC(N)CCC", "product": "C=C[CH]C(N)CCC + [H]", "bond_dissociation_enthalpy_kj_per_mol": 365}
{"substituent": "formyl", "molecule": "CCCC(N)CC=O", "product": "CCCC(N)[CH]C=O + [H]", "bond_dissociation_enthalpy_kj_per_mol": 380}
{"substituent": "methoxy", "molecule": "CCCC(N)COC", "product": "CCCC(N)[CH]OC + [H]", "bond_dissociation_enthalpy_kj_per_mol": 400}
{"substituent": "methyl", "molecule": "CCCC(N)CC", "product": "C[CH]C(N)CCC + [H]", "bond_dissociation_enthalpy_kj_per_mol": 415}
{"substituent": "aminomethyl", "molecule": "CCCC(N)CCN", "product": "CCCC(N)[CH]CN + [H]", "bond_dissociation_enthalpy_kj_per_mol": 415}

Deprotonation enthalpy

{"substituent": "carbamoyl", "molecule": "Cc1ccc(CC(=O)NCC(N)=O)cc1", "product": "Cc1ccc(CC(=O)[N-]CC(N)=O)cc1", "deprotonation_enthalpy_kj_per_mol": 1446}
{"substituent": "hydroxymethyl", "molecule": "Cc1ccc(CC(=O)NCCO)cc1", "product": "Cc1ccc(CC(=O)[N-]CCO)cc1", "deprotonation_enthalpy_kj_per_mol": 1460}
{"substituent": "acetoxy", "molecule": "CC(=O)OCNC(=O)Cc1ccc(C)cc1", "product": "CC(=O)OC[N-]C(=O)Cc1ccc(C)cc1", "deprotonation_enthalpy_kj_per_mol": 1474}
{"substituent": "oxiranyl", "molecule": "Cc1ccc(CC(=O)NCC2CO2)cc1", "product": "Cc1ccc(CC(=O)[N-]CC2CO2)cc1", "deprotonation_enthalpy_kj_per_mol": 1478}
{"substituent": "H", "molecule": "CNC(=O)Cc1ccc(C)cc1", "product": "C[N-]C(=O)Cc1ccc(C)cc1", "deprotonation_enthalpy_kj_per_mol": 1499}

Proton affinity

{"substituent": "4-pyridyl", "molecule": "NC(=S)Cc1ccncc1", "product": "NC(=[SH+])Cc1ccncc1", "proton_affinity_kj_per_mol": 883}
{"substituent": "carbamoyl", "molecule": "NC(=O)CC(N)=S", "product": "NC(=O)CC(N)=[SH+]", "proton_affinity_kj_per_mol": 899}
{"substituent": "amino", "molecule": "NCC(N)=S", "product": "NCC(N)=[SH+]", "proton_affinity_kj_per_mol": 905}
{"substituent": "4-methylphenyl", "molecule": "Cc1ccc(CC(N)=S)cc1", "product": "Cc1ccc(CC(N)=[SH+])cc1", "proton_affinity_kj_per_mol": 913}
{"substituent": "trimethylsilyl", "molecule": "C[Si](C)(C)CC(N)=S", "product": "C[Si](C)(C)CC(N)=[SH+]", "proton_affinity_kj_per_mol": 918}